Computed proton affinities (gas phase, 298.15 K, machine-learned potential, ±0.5 kcal/mol)

**NC(=O)C1CC(Cl)CO1**

ion formed             atom  proton affinity (kcal/mol)
NC(=[OH+])C1CC(Cl)CO1  O     210.2

**NC(=O)C1CC(F)CO1**

ion formed            atom  proton affinity (kcal/mol)
NC(=[OH+])C1CC(F)CO1  O     212.3

**NC(=O)C1CC(O)CO1**

ion formed            atom  proton affinity (kcal/mol)
NC(=[OH+])C1CC(O)CO1  O     218.5

**NC(=O)C1CC([N+](=O)[O-])CO1**

ion formed                       atom  proton affinity (kcal/mol)
NC(=[OH+])C1CC([N+](=O)[O-])CO1  O     211.1

**NC(=O)C1CC(c2ccccc2)CO1**

ion formed                   atom  proton affinity (kcal/mol)
NC(=[OH+])C1CC(c2ccccc2)CO1  O     215.6

**NC(=O)C1COC(Br)C1**

ion formed             atom  proton affinity (kcal/mol)
NC(=[OH+])C1COC(Br)C1  O     211.7

**NC(=O)C1COC(C(=O)O)C1**

ion formed                 atom  proton affinity (kcal/mol)
NC(=[OH+])C1COC(C(=O)O)C1  O     220.7

**NC(=O)C1COC(C(=O)OO)C1**

ion formed                  atom  proton affinity (kcal/mol)
NC(=[OH+])C1COC(C(=O)OO)C1  O     211.6